Distorted molecules: calculated positions (Å) and forces (kcal/mol/Å, ±0.2); atoms in the order of the SMILES, hydrogens last

# CSCB(C)C

Energy above the relaxed shape: 94.0 kcal/mol

17
positions, forces
C 1.782 0.643 1.514 28.0 26.1 43.8
S 1.133 1.217 -0.114 8.5 -25.9 18.4
C 0.915 -0.500 -0.889 70.1 -33.6 27.5
B -0.567 -0.316 -0.605 -40.9 15.2 15.8
C -1.399 -0.958 0.713 372.4 289.3 147.1
C -1.455 0.560 -1.623 -69.3 -46.4 126.1
H 2.025 1.692 2.227 -11.8 -71.9 -51.8
H 2.798 -0.013 1.335 -61.9 39.3 16.7
H 0.940 0.090 2.088 39.4 15.5 -23.8
H 1.413 -0.487 -1.861 -13.5 6.2 -2.8
H 1.599 -1.256 -0.263 -40.0 37.3 -23.5
H -1.949 -1.539 0.420 -260.4 -249.4 -106.4
H -1.587 0.001 1.335 -20.5 -44.9 -23.9
H -0.444 -1.443 1.382 -66.6 15.4 -38.7
H -1.968 -0.274 -2.094 -17.1 4.9 -10.8
H -2.213 1.215 -0.949 34.9 -36.3 -43.2
H -0.989 1.120 -2.287 48.9 59.3 -70.5

Bond to hydrogen, length, relaxed length, force on H away from its neighbour:
C1–H7 1.291 1.087 -89.2
C1–H8 1.223 1.087 -75.0
C1–H9 1.159 1.085 -47.8
C3–H10 1.092 1.085 -3.6
C3–H11 1.196 1.087 -58.7
C5–H12 0.852 1.095 374.8
C5–H13 1.158 1.092 -46.7
C5–H14 1.263 1.090 -76.8
C6–H15 1.087 1.097 9.0
C6–H16 1.207 1.091 -65.7
C6–H17 0.986 1.090 104.3

# CC(=O)COCOCCN

Energy above the relaxed shape: 126.5 kcal/mol

23
positions, forces
C -3.046 -1.836 0.916 -106.1 -8.0 -68.4
C -3.110 -0.368 0.249 574.8 -451.0 -41.3
O -3.951 0.192 0.328 -529.5 394.3 33.4
C -1.691 -0.132 -0.488 -159.5 123.1 -61.8
O -0.834 -1.071 -0.408 50.4 -82.3 70.3
C 0.303 -0.815 -1.032 95.4 29.3 -105.9
O 1.000 0.500 -0.792 -17.1 -63.4 32.8
C 1.699 0.500 0.592 -173.1 17.0 -37.9
C 2.457 1.739 0.510 10.8 -45.3 51.1
N 3.528 1.515 -0.402 43.8 58.6 -5.3
H -2.437 -2.012 1.689 60.5 -5.4 64.0
H -2.949 -2.699 0.199 6.6 26.5 7.5
H -4.110 -1.946 1.284 24.4 1.0 -2.0
H -1.556 0.867 -0.128 38.2 16.5 17.9
H -1.913 0.132 -1.587 -2.3 -11.5 22.1
H 1.050 -1.653 -0.941 -20.2 17.8 14.6
H 0.117 -0.769 -2.200 3.2 5.7 46.0
H 0.713 0.346 1.322 62.7 28.3 -26.8
H 2.153 -0.389 0.658 58.5 -68.5 4.7
H 1.737 2.513 0.558 -5.5 34.2 -21.2
H 2.951 1.685 1.445 13.4 20.0 33.7
H 3.239 1.515 -1.338 -23.4 -11.4 -35.8
H 4.109 2.384 -0.413 -6.0 -25.5 8.4

Bond to hydrogen, length, relaxed length, force on H away from its neighbour:
C1–H11 1.000 1.090 87.3
C1–H12 1.126 1.089 -24.5
C1–H13 1.131 1.085 -23.7
C4–H14 1.070 1.092 26.2
C4–H15 1.152 1.096 -23.3
C6–H16 1.126 1.092 -25.5
C6–H17 1.184 1.092 -45.7
C8–H18 1.236 1.092 -69.3
C8–H19 1.000 1.094 87.7
C9–H20 1.058 1.095 27.8
C9–H21 1.059 1.091 35.0
N10–H22 0.980 1.010 41.1
N10–H23 1.045 1.010 -24.6

# O=S(=O)(O)OC[C@@H](O)CC(F)(F)F

Energy above the relaxed shape: 31.3 kcal/mol

20
positions, forces
O 0.628 -2.742 -0.309 -14.3 10.1 -12.1
S -0.365 -2.495 -1.334 7.2 -52.7 112.1
O -0.435 -3.389 -2.390 -12.4 -10.6 -41.9
O -1.800 -2.507 -0.589 33.0 40.6 9.2
O -0.154 -1.086 -1.800 2.9 70.5 -28.6
C 0.452 0.004 -0.904 -59.7 -14.4 -109.4
C -0.621 0.479 -0.063 14.4 34.5 76.7
O -1.063 -0.490 0.968 47.8 25.7 -12.5
C -0.058 1.837 0.615 -109.0 -29.3 22.6
C 1.176 1.770 1.332 95.5 10.6 20.7
F 1.444 2.849 2.136 -16.8 -28.4 -22.4
F 1.321 0.668 2.121 -5.1 18.7 -19.1
F 2.224 1.759 0.403 -23.2 -7.0 28.9
H -1.680 -1.802 0.180 -6.0 -35.7 -36.7
H 1.262 -0.476 -0.549 62.6 -26.3 45.6
H 0.733 0.781 -1.652 -3.9 -15.5 14.6
H -1.499 0.780 -0.600 -7.4 -3.5 -8.1
H -0.209 -0.750 1.416 -32.6 1.8 -10.4
H -0.874 2.061 1.357 19.5 -1.7 -10.7
H -0.081 2.658 -0.057 7.5 12.5 -18.4

Bond to hydrogen, length, relaxed length, force on H away from its neighbour:
O4–H14 1.050 0.984 -51.5
C6–H15 1.006 1.088 79.0
C6–H16 1.115 1.087 -21.6
C7–H17 1.072 1.090 9.1
O8–H18 0.999 0.963 -33.0
C9–H19 1.125 1.089 -21.5
C9–H20 1.061 1.088 21.2

# CN(C)[C@@H]1NC(=O)[C@H]1CF

Energy above the relaxed shape: 10.1 kcal/mol

21
positions, forces
C -0.289 -1.197 -1.736 -7.3 -30.1 58.1
N 0.765 -0.384 -1.156 -5.0 -32.3 17.6
C 0.871 0.835 -1.846 40.0 53.2 -20.9
C 0.667 -0.207 0.270 15.4 31.3 11.1
N 0.662 -1.397 1.115 12.6 -0.4 -18.0
C -0.474 -1.078 1.803 31.3 34.8 -63.5
O -1.042 -1.613 2.664 -41.5 -33.5 65.1
C -0.654 0.232 0.964 -39.9 -42.7 -9.3
C -0.709 1.436 1.819 -10.9 10.3 -36.9
F -0.676 2.534 0.956 0.1 7.8 5.1
H -0.408 -2.135 -1.087 3.5 27.7 -25.9
H -0.035 -1.455 -2.719 11.2 -12.0 -29.9
H -1.256 -0.706 -1.773 -7.6 7.7 2.0
H -0.014 1.472 -1.765 -5.3 1.6 0.8
H 1.752 1.468 -1.464 -27.2 -22.7 -9.9
H 1.062 0.670 -2.934 -3.7 -1.0 19.3
H 1.442 0.523 0.580 -0.9 -10.7 -9.3
H 1.377 -2.103 1.247 -6.8 3.3 0.5
H -1.571 0.157 0.310 22.7 3.4 13.5
H 0.136 1.487 2.439 25.7 5.3 23.6
H -1.623 1.490 2.383 -6.5 -1.1 7.0

Bond to hydrogen, length, relaxed length, force on H away from its neighbour:
C1–H11 1.147 1.086 -37.7
C1–H12 1.048 1.088 33.7
C1–H13 1.085 1.098 10.2
C3–H14 1.093 1.099 5.3
C3–H15 1.150 1.089 -36.6
C3–H16 1.117 1.088 -19.3
C4–H17 1.109 1.091 -10.3
N5–H18 1.013 1.007 -7.0
C8–H19 1.129 1.088 -26.5
C9–H20 1.049 1.090 34.9
C9–H21 1.075 1.088 9.1

# C[S@@](=O)COC(=O)Cc1ccc(N)cc1

Energy above the relaxed shape: 8.8 kcal/mol

28
positions, forces
C 1.040 0.080 -2.060 0.6 -0.2 -0.1
S 2.154 1.485 -2.008 -0.1 0.0 0.0
O 1.342 2.664 -1.632 0.0 0.1 -0.1
C 3.105 0.975 -0.544 -0.4 0.0 0.5
O 2.292 0.711 0.583 0.0 -0.1 0.0
C 2.081 -0.594 0.888 0.4 0.2 -1.0
O 2.608 -1.509 0.313 -0.2 0.2 0.5
C 1.055 -0.712 1.983 -1.7 3.9 -0.2
C -0.314 -0.510 1.379 2.7 -53.6 -2.0
C -1.047 -1.596 0.905 1.0 -11.5 -0.3
C -2.266 -1.413 0.267 0.9 -0.4 0.2
C -2.781 -0.128 0.079 -9.7 -0.6 -4.8
N -4.031 0.058 -0.509 0.8 -0.9 0.1
C -2.047 0.963 0.551 -48.5 -12.5 -26.5
C -0.888 0.685 1.156 83.1 121.4 50.3
H 1.612 -0.845 -2.116 -0.2 0.4 -0.1
H 0.435 0.212 -2.953 -0.1 0.0 0.0
H 0.405 0.102 -1.176 -0.1 0.0 0.2
H 3.728 1.831 -0.301 0.1 0.1 0.0
H 3.706 0.107 -0.813 0.2 -0.3 -0.3
H 1.254 0.040 2.745 -0.1 0.6 0.1
H 1.147 -1.705 2.417 -1.0 0.5 -0.4
H -0.657 -2.598 1.030 -1.0 -1.0 -0.7
H -2.824 -2.270 -0.088 0.0 0.1 0.2
H -4.161 0.962 -0.930 -0.2 0.3 -0.1
H -4.314 -0.682 -1.129 -0.7 -0.5 -0.5
H -2.428 1.965 0.410 4.3 0.0 2.4
H -0.265 1.632 1.519 -30.1 -45.9 -17.3

Bond to hydrogen, length, relaxed length, force on H away from its neighbour:
C1–H16 1.089 1.089 -0.4
C1–H17 1.087 1.087 0.1
C1–H18 1.089 1.089 0.2
C4–H19 1.086 1.086 0.1
C4–H20 1.089 1.089 0.4
C8–H21 1.089 1.089 0.5
C8–H22 1.088 1.088 -0.7
C10–H23 1.082 1.082 0.5
C11–H24 1.083 1.083 -0.1
N13–H25 1.006 1.006 0.3
N13–H26 1.006 1.006 0.9
C14–H27 1.081 1.081 -1.8
C15–H28 1.190 1.082 -57.6

# CC(=O)OCO

Energy above the relaxed shape: 21.7 kcal/mol

12
positions, forces
C 0.601 1.222 -1.391 59.2 118.7 -48.2
C -0.102 0.264 -0.656 -3.7 -36.2 51.4
O -1.235 -0.061 -0.879 -21.5 -19.2 6.7
O 0.652 -0.152 0.391 -17.0 -13.5 19.6
C 0.009 -1.197 1.261 4.7 32.9 -16.1
O -1.114 -0.685 1.980 -20.0 -21.0 -97.2
H 1.620 0.942 -1.795 -31.5 -0.5 10.1
H 0.839 2.132 -0.701 -7.8 -38.1 -20.6
H -0.050 1.691 -2.173 16.8 -18.9 10.2
H -0.239 -1.905 0.470 -8.6 -13.4 17.6
H 0.851 -1.507 1.911 -22.4 4.9 -5.1
H -1.821 -0.656 1.161 51.9 4.3 71.7

Bond to hydrogen, length, relaxed length, force on H away from its neighbour:
C1–H7 1.131 1.088 -31.9
C1–H8 1.167 1.088 -43.5
C1–H9 1.120 1.083 -24.8
C5–H10 1.090 1.088 -2.1
C5–H11 1.108 1.083 -21.4
O6–H12 1.082 0.964 -88.0